## Proton affinities (computed, isolated molecules, 298.15 K, from a machine-learned potential, ±0.02 eV)

### CNc1ccccn1

| ion formed | atom | proton affinity (eV) |
| --- | --- | --- |
| CNc1cccc[nH+]1 | N | 10.012 |
| C[NH2+]c1ccccn1 | N | 9.358 |

### O=CCC([SiH3])CC1CC1

| ion formed | atom | proton affinity (eV) |
| --- | --- | --- |
| [OH+]=CCC([SiH3])CC1CC1 | O | 8.442 |

### COC(=O)c1cnc(C(=O)O)cn1

| ion formed | atom | proton affinity (eV) |
| --- | --- | --- |
| COC(=O)c1cnc(C(=O)O)c[nH+]1 | N | 9.060 |
| COC(=O)c1c[nH+]c(C(=O)O)cn1 | N | 9.016 |
| COC(=[OH+])c1cnc(C(=O)O)cn1 | O | 8.656 |
| COC(=O)c1cnc(C(O)=[OH+])cn1 | O | 8.460 |
| C[OH+]C(=O)c1cnc(C(=O)O)cn1 | O | 7.895 |
| COC(=O)c1cnc(C(=O)[OH2+])cn1 | O | 7.572 |

### COC(=O)c1cccc(C(=O)COC(C)=O)c1

| ion formed | atom | proton affinity (eV) |
| --- | --- | --- |
| COC(=O)c1cccc(C(=[OH+])COC(C)=O)c1 | O | 9.077 |
| COC(=[OH+])c1cccc(C(=O)COC(C)=O)c1 | O | 8.973 |
| C[OH+]C(=O)c1cccc(C(=O)COC(C)=O)c1 | O | 7.783 |

### C=C(C)C(O)C(=O)Cc1ccc(C(F)(F)F)cc1

| ion formed | atom | proton affinity (eV) |
| --- | --- | --- |
| C=C(C)C(O)C(=[OH+])Cc1ccc(C(F)(F)F)cc1 | O | 8.704 |
| C=C(C)C([OH2+])C(=O)Cc1ccc(C(F)(F)F)cc1 | O | 8.467 |

### Nc1ccc(CO)cn1

| ion formed | atom | proton affinity (eV) |
| --- | --- | --- |
| Nc1ccc(CO)c[nH+]1 | N | 9.960 |
| [NH3+]c1ccc(CO)cn1 | N | 9.124 |

### N#CN1C=CNC=C1

| ion formed | atom | proton affinity (eV) |
| --- | --- | --- |
| [NH+]#CN1C=CNC=C1 | N | 9.088 |
| N#CN1C=C[NH2+]C=C1 | N | 8.732 |
| N#C[NH+]1C=CNC=C1 | N | 8.233 |

### O=Cc1cc(-c2cccs2)no1

| ion formed | atom | proton affinity (eV) |
| --- | --- | --- |
| O=Cc1cc(-c2cccs2)[nH+]o1 | N | 8.893 |
| [OH+]=Cc1cc(-c2cccs2)no1 | O | 8.247 |